## Computed conformers (isolated molecules, atoms numbered as in the SMILES, hydrogens last, from a machine-learned potential, ±0.004 eV)

### C=C[C@H](O/C=C\Oc1ccccc1)C(=O)O

conformer: shape, ΔE (eV)
- 1: C1-C2-C3-O4 4°; C2-C3-O4-C5 174°; C3-O4-C5-C6 -1°; C5-C6-O7-C8 134°; C6-O7-C8-C9 -24°, 0.000
- 2: C1-C2-C3-O4 -1°; C2-C3-O4-C5 83°; C3-O4-C5-C6 -177°; C5-C6-O7-C8 -50°; C6-O7-C8-C9 -29°, 0.059
- 3: C1-C2-C3-O4 -129°; C2-C3-O4-C5 166°; C3-O4-C5-C6 9°; C5-C6-O7-C8 -124°; C6-O7-C8-C9 -163°, 0.071
- 4: C1-C2-C3-O4 -118°; C2-C3-O4-C5 73°; C3-O4-C5-C6 149°; C5-C6-O7-C8 -47°; C6-O7-C8-C9 -40°, 0.092
- 5: C1-C2-C3-O4 -129°; C2-C3-O4-C5 55°; C3-O4-C5-C6 -160°; C5-C6-O7-C8 46°; C6-O7-C8-C9 -141°, 0.099

### C=CC[C@H](OC(C)=O)P(C)C

- 1: C1-C2-C3-C4 116°; C2-C3-C4-O5 -61°; C3-C4-O5-C6 105°; C4-O5-C6-C7 -177°; C3-C4-P9-C10 175°, 0.000
- 2: C1-C2-C3-C4 110°; C2-C3-C4-O5 -174°; C3-C4-O5-C6 85°; C4-O5-C6-C7 -180°; C3-C4-P9-C10 74°, 0.048
- 3: C1-C2-C3-C4 -127°; C2-C3-C4-O5 -178°; C3-C4-O5-C6 87°; C4-O5-C6-C7 180°; C3-C4-P9-C10 169°, 0.053
- 4: C1-C2-C3-C4 124°; C2-C3-C4-O5 61°; C3-C4-O5-C6 88°; C4-O5-C6-C7 -179°; C3-C4-P9-C10 -174°, 0.055
- 5: C1-C2-C3-C4 -121°; C2-C3-C4-O5 50°; C3-C4-O5-C6 76°; C4-O5-C6-C7 -178°; C3-C4-P9-C10 -73°, 0.079

### CC(C)(N)c1cc[nH]c1F

- 1: C1-C2-N4-H17 180°; C1-C2-C5-C6 -119°, 0.000
- 2: C1-C2-N4-H17 60°; C1-C2-C5-C6 -157°, 0.006
- 3: C1-C2-N4-H17 62°; C1-C2-C5-C6 120°, 0.048

### [SiH3]CSSCc1ccncc1

- 1: Si1-C2-S3-S4 -171°; C2-S3-S4-C5 91°; S3-S4-C5-C6 -58°; S4-C5-C6-C7 100°, 0.000
- 2: Si1-C2-S3-S4 -70°; C2-S3-S4-C5 -92°; S3-S4-C5-C6 60°; S4-C5-C6-C7 -102°, 0.029
- 3: Si1-C2-S3-S4 -178°; C2-S3-S4-C5 82°; S3-S4-C5-C6 62°; S4-C5-C6-C7 -102°, 0.087
- 4: Si1-C2-S3-S4 -178°; C2-S3-S4-C5 -85°; S3-S4-C5-C6 -65°; S4-C5-C6-C7 -79°, 0.088
- 5: Si1-C2-S3-S4 -179°; C2-S3-S4-C5 84°; S3-S4-C5-C6 -180°; S4-C5-C6-C7 -88°, 0.108

### CC[C@H]1CC[C@H](OCCO)[C@H](N)C[C@@H]1[Si](C)(C)CC(=O)O

- 1: C1-C2-C3-C4 54°; C5-C6-O7-C8 86°; C6-O7-C8-C9 -179°; O7-C8-C9-O10 -59°; C8-C9-O10-H37 54°, 0.000
- 2: C1-C2-C3-C4 55°; C5-C6-O7-C8 156°; C6-O7-C8-C9 129°; O7-C8-C9-O10 -72°; C8-C9-O10-H37 51°; hydrogen bond O10-H···N12 1.88 Å, 0.060
- 3: C1-C2-C3-C4 -64°; C5-C6-O7-C8 78°; C6-O7-C8-C9 172°; O7-C8-C9-O10 -60°; C8-C9-O10-H37 48°, 0.157
- 4: C1-C2-C3-C4 66°; C5-C6-O7-C8 88°; C6-O7-C8-C9 61°; O7-C8-C9-O10 50°; C8-C9-O10-H37 -64°; hydrogen bond O10-H···N12 2.04 Å, 0.162
- 5: C1-C2-C3-C4 68°; C5-C6-O7-C8 124°; C6-O7-C8-C9 177°; O7-C8-C9-O10 178°; C8-C9-O10-H37 67°, 0.194

### CC[C@H]1CC[C@H](OCCO)[C@@H](N)C[C@@H]1[Si](C)(C)CC(=O)O

- 1: C1-C2-C3-C4 50°; C5-C6-O7-C8 84°; C6-O7-C8-C9 -167°; O7-C8-C9-O10 61°; C8-C9-O10-H37 -51°, 0.000
- 2: C1-C2-C3-C4 164°; C5-C6-O7-C8 155°; C6-O7-C8-C9 -178°; O7-C8-C9-O10 -61°; C8-C9-O10-H37 54°, 0.036
- 3: C1-C2-C3-C4 156°; C5-C6-O7-C8 89°; C6-O7-C8-C9 87°; O7-C8-C9-O10 55°; C8-C9-O10-H37 -31°; hydrogen bond O10-H···O7 2.20 Å, 0.074
- 4: C1-C2-C3-C4 54°; C5-C6-O7-C8 85°; C6-O7-C8-C9 -160°; O7-C8-C9-O10 73°; C8-C9-O10-H37 -85°; hydrogen bond O21-H···O7 1.79 Å, 0.077
- 5: C1-C2-C3-C4 55°; C5-C6-O7-C8 91°; C6-O7-C8-C9 94°; O7-C8-C9-O10 -69°; C8-C9-O10-H37 170°, 0.106